## Bond strengths, calculated (isolated molecules, 298.15 K, some bonds left out, ±0.03 eV)

### C#Cc1ccc(OC(C)=O)o1

| bond | radicals formed | bond dissociation enthalpy (eV) |
| --- | --- | --- |
| C-O | C#Cc1ccc([O])o1 + acetyl radical (C[C]=O) | 2.328 |
| C-C | C#Cc1ccc(O[C]=O)o1 + methyl radical ([CH3]) | 4.158 |
| C-H | C#Cc1ccc(OC([CH2])=O)o1 + hydrogen atom ([H]) | 4.250 |
| C-O | C#Cc1cc[c]o1 + CC([O])=O | 4.603 |
| C-H | C#Cc1[c]cc(OC(C)=O)o1 + hydrogen atom ([H]) | 5.218 |
| C-H | C#Cc1c[c]c(OC(C)=O)o1 + hydrogen atom ([H]) | 5.256 |
| C-H | [C]#Cc1ccc(OC(C)=O)o1 + hydrogen atom ([H]) | 5.317 |
| C-C | [C]#C + CC(=O)Oc1cc[c]o1 | 6.401 |

### NC(=O)C1CCC(CO)C(C2CC2)C1

| bond | radicals formed | bond dissociation enthalpy (eV) |
| --- | --- | --- |
| C-C | NC(=O)C1CC[CH]C(C2CC2)C1 + [CH2]O | 3.736 |
| C-C | N[C]=O + OCC1CC[CH]CC1C1CC1 | 3.760 |
| C-H | NC(=O)[C]1CCC(CO)C(C2CC2)C1 + hydrogen atom ([H]) | 4.049 |
| C-O | [CH2]C1CCC(C(N)=O)CC1C1CC1 + hydroxyl radical ([OH]) | 4.105 |
| C-H | NC(=O)C1CCC([CH]O)C(C2CC2)C1 + hydrogen atom ([H]) | 4.135 |
| C-C | NC(=O)C1C[CH]C(CO)CC1 + [CH]1CC1 | 4.256 |
| C-N | amino radical ([NH2]) + O=[C]C1CCC(CO)C(C2CC2)C1 | 4.260 |
| C-H | NC(=O)C1CCC(CO)[C](C2CC2)C1 + hydrogen atom ([H]) | 4.283 |
| C-H | NC(=O)C1CC[C](CO)C(C2CC2)C1 + hydrogen atom ([H]) | 4.284 |
| C-H | NC(=O)C1C[CH]C(CO)C(C2CC2)C1 + hydrogen atom ([H]) | 4.302 |
| C-H | NC(=O)C1[CH]CC(CO)C(C2CC2)C1 + hydrogen atom ([H]) | 4.331 |
| C-H | NC(=O)C1[CH]C(C2CC2)C(CO)CC1 + hydrogen atom ([H]) | 4.348 |
| O-H | NC(=O)C1CCC(C[O])C(C2CC2)C1 + hydrogen atom ([H]) | 4.520 |
| C-H | NC(=O)C1CCC(CO)C([C]2CC2)C1 + hydrogen atom ([H]) | 4.618 |
| C-H | NC(=O)C1CCC(CO)C(C2[CH]C2)C1 + hydrogen atom ([H]) | 4.719 |
| N-H | [NH]C(=O)C1CCC(CO)C(C2CC2)C1 + hydrogen atom ([H]) | 4.865 |

### CC(NC(=O)Nc1conn1)C(c1ccn[nH]1)c1ncc[nH]1

| bond | radicals formed | bond dissociation enthalpy (eV) |
| --- | --- | --- |
| C-C | C[CH]NC(=O)Nc1conn1 + [CH](c1ccn[nH]1)c1ncc[nH]1 | 2.833 |
| C-H | CC(NC(=O)Nc1conn1)[C](c1ccn[nH]1)c1ncc[nH]1 + hydrogen atom ([H]) | 3.465 |
| C-N | CC(N[C]=O)C(c1ccn[nH]1)c1ncc[nH]1 + [NH]c1conn1 | 3.571 |
| C-C | methyl radical ([CH3]) + O=C(N[CH]C(c1ccn[nH]1)c1ncc[nH]1)Nc1conn1 | 3.799 |
| C-H | C[C](NC(=O)Nc1conn1)C(c1ccn[nH]1)c1ncc[nH]1 + hydrogen atom ([H]) | 4.146 |
| N-H | CC(NC(=O)Nc1conn1)C(C1=NC=C[N]1)c1ccn[nH]1 + hydrogen atom ([H]) | 4.176 |
| C-N | C[CH]C(c1ccn[nH]1)c1ncc[nH]1 + [NH]C(=O)Nc1conn1 | 4.199 |
| C-N | CC([NH])C(c1ccn[nH]1)c1ncc[nH]1 + O=[C]Nc1conn1 | 4.335 |
| C-C | CC([CH]c1ccn[nH]1)NC(=O)Nc1conn1 + [c]1ncc[nH]1 | 4.361 |
| C-C | CC([CH]c1ncc[nH]1)NC(=O)Nc1conn1 + [c]1ccn[nH]1 | 4.370 |
| N-H | CC([N]C(=O)Nc1conn1)C(c1ccn[nH]1)c1ncc[nH]1 + hydrogen atom ([H]) | 4.438 |
| C-H | [CH2]C(NC(=O)Nc1conn1)C(c1ccn[nH]1)c1ncc[nH]1 + hydrogen atom ([H]) | 4.457 |
| N-H | CC(NC(=O)Nc1conn1)C(C1=CC=N[N]1)c1ncc[nH]1 + hydrogen atom ([H]) | 4.670 |
| C-N | CC(NC([NH])=O)C(c1ccn[nH]1)c1ncc[nH]1 + [c]1conn1 | 5.044 |
| C-H | CC(NC(=O)Nc1conn1)C(c1c[c]n[nH]1)c1ncc[nH]1 + hydrogen atom ([H]) | 5.092 |
| C-H | CC(NC(=O)Nc1conn1)C(c1ccn[nH]1)c1n[c]c[nH]1 + hydrogen atom ([H]) | 5.131 |
| C-H | CC(NC(=O)Nc1conn1)C(c1[c]cn[nH]1)c1ncc[nH]1 + hydrogen atom ([H]) | 5.205 |
| C-H | CC(NC(=O)Nc1conn1)C(c1ccn[nH]1)c1nc[c][nH]1 + hydrogen atom ([H]) | 5.264 |

### CC(C)c1nc2ccc(C(F)(F)F)cc2[nH]1

| bond | radicals formed | bond dissociation enthalpy (eV) |
| --- | --- | --- |
| C-C | methyl radical ([CH3]) + C[CH]c1nc2ccc(C(F)(F)F)cc2[nH]1 | 3.328 |
| C-H | C[C](C)c1nc2ccc(C(F)(F)F)cc2[nH]1 + hydrogen atom ([H]) | 3.697 |
| N-H | CC(C)C1=Nc2ccc(C(F)(F)F)cc2[N]1 + hydrogen atom ([H]) | 4.343 |
| C-H | [CH2]C(C)c1nc2ccc(C(F)(F)F)cc2[nH]1 + hydrogen atom ([H]) | 4.409 |
| C-C | isopropyl radical (C[CH]C) + FC(F)(F)c1ccc2n[c][nH]c2c1 | 4.693 |
| C-C | CC(C)c1nc2cc[c]cc2[nH]1 + F[C](F)F | 4.848 |
| C-H | CC(C)c1nc2c[c]c(C(F)(F)F)cc2[nH]1 + hydrogen atom ([H]) | 4.959 |
| C-H | CC(C)c1nc2ccc(C(F)(F)F)[c]c2[nH]1 + hydrogen atom ([H]) | 4.977 |
| C-H | CC(C)c1nc2[c]cc(C(F)(F)F)cc2[nH]1 + hydrogen atom ([H]) | 4.987 |
| C-F | CC(C)c1nc2ccc([C](F)F)cc2[nH]1 + fluorine atom ([F]) | 5.206 |

### CCC(=O)F

| bond | radicals formed | bond dissociation enthalpy (eV) |
| --- | --- | --- |
| C-C | methyl radical ([CH3]) + [CH2]C(=O)F | 3.770 |
| C-H | C[CH]C(=O)F + hydrogen atom ([H]) | 4.053 |
| C-C | ethyl radical ([CH2]C) + O=[C]F | 4.204 |
| C-H | [CH2]CC(=O)F + hydrogen atom ([H]) | 4.433 |
| C-F | CC[C]=O + fluorine atom ([F]) | 5.287 |

### NC(=O)C=CC(=O)OCc1ccc(Cl)cc1

| bond | radicals formed | bond dissociation enthalpy (eV) |
| --- | --- | --- |
| C-O | NC(=O)C=CC([O])=O + [CH2]c1ccc(Cl)cc1 | 3.355 |
| C-H | NC(=O)C=CC(=O)O[CH]c1ccc(Cl)cc1 + hydrogen atom ([H]) | 3.722 |
| C-Cl | NC(=O)C=CC(=O)OCc1cc[c]cc1 + chlorine atom ([Cl]) | 4.205 |
| C-N | amino radical ([NH2]) + O=[C]C=CC(=O)OCc1ccc(Cl)cc1 | 4.327 |
| C-C | N[C]=O + [CH]=CC(=O)OCc1ccc(Cl)cc1 | 4.328 |
| C-O | NC(=O)C=C[C]=O + [O]Cc1ccc(Cl)cc1 | 4.370 |
| C-C | [CH2]OC(=O)C=CC(N)=O + Clc1cc[c]cc1 | 4.433 |
| C-C | [CH]=CC(N)=O + O=[C]OCc1ccc(Cl)cc1 | 4.539 |
| C-H | NC(=O)C=[C]C(=O)OCc1ccc(Cl)cc1 + hydrogen atom ([H]) | 4.785 |
| C-H | NC(=O)[C]=CC(=O)OCc1ccc(Cl)cc1 + hydrogen atom ([H]) | 4.852 |
| N-H | [NH]C(=O)C=CC(=O)OCc1ccc(Cl)cc1 + hydrogen atom ([H]) | 4.884 |
| C-H | NC(=O)C=CC(=O)OCc1[c]cc(Cl)cc1 + hydrogen atom ([H]) | 4.905 |
| C-H | NC(=O)C=CC(=O)OCc1c[c]c(Cl)cc1 + hydrogen atom ([H]) | 4.966 |